**Conformers, computed (gas phase, atoms numbered as in the SMILES, hydrogens last, from a machine-learned potential, ±0.1 kcal/mol)**

C(/C=C/C1CC1)=C\c1cccs1

conformer	shape	energy above the lowest (kcal/mol)
1	C7-C1-C2-C3 -180°; C2-C3-C4-C5 -90°; C1-C7-C8-C9 -180°	0.00
2	C7-C1-C2-C3 180°; C2-C3-C4-C5 -89°; C1-C7-C8-C9 -1°	1.10
3	C7-C1-C2-C3 31°; C2-C3-C4-C5 17°; C1-C7-C8-C9 -175°	3.09
4	C7-C1-C2-C3 -30°; C2-C3-C4-C5 22°; C1-C7-C8-C9 176°	3.45
5	C7-C1-C2-C3 -30°; C2-C3-C4-C5 92°; C1-C7-C8-C9 -14°	4.53

C(/C=C\C1CC1)=C/c1cccs1

conformer	shape	energy above the lowest (kcal/mol)
1	C7-C1-C2-C3 172°; C2-C3-C4-C5 -146°; C1-C7-C8-C9 -33°	0.00
2	C7-C1-C2-C3 172°; C2-C3-C4-C5 -48°; C1-C7-C8-C9 -33°	1.80
3	C7-C1-C2-C3 50°; C2-C3-C4-C5 -137°; C1-C7-C8-C9 24°	2.19
4	C7-C1-C2-C3 50°; C2-C3-C4-C5 -133°; C1-C7-C8-C9 33°	2.24
5	C7-C1-C2-C3 170°; C2-C3-C4-C5 42°; C1-C7-C8-C9 -32°	3.22

C(=C/C1CC1)/C=C/c1cccs1

conformer	shape	energy above the lowest (kcal/mol)
1	C1-C2-C3-C4 144°; C2-C1-C6-C7 179°; C6-C7-C8-C9 -180°	0.00
2	C1-C2-C3-C4 36°; C2-C1-C6-C7 180°; C6-C7-C8-C9 -180°	1.08
3	C1-C2-C3-C4 -75°; C2-C1-C6-C7 -179°; C6-C7-C8-C9 -1°	1.16
4	C1-C2-C3-C4 -161°; C2-C1-C6-C7 -36°; C6-C7-C8-C9 177°	1.44
5	C1-C2-C3-C4 -36°; C2-C1-C6-C7 -180°; C6-C7-C8-C9 1°	2.26

C(=C/c1cccs1)/C=C/C1CC1

conformer	shape	energy above the lowest (kcal/mol)
1	C1-C2-C3-C4 33°; C2-C1-C8-C9 -175°; C8-C9-C10-C11 -86°	0.00
2	C1-C2-C3-C4 31°; C2-C1-C8-C9 -172°; C8-C9-C10-C11 20°	0.03
3	C1-C2-C3-C4 35°; C2-C1-C8-C9 -176°; C8-C9-C10-C11 -40°	0.27
4	C1-C2-C3-C4 177°; C2-C1-C8-C9 55°; C8-C9-C10-C11 14°	3.12
5	C1-C2-C3-C4 -11°; C2-C1-C8-C9 -46°; C8-C9-C10-C11 -85°	4.54

N[C@H](C(=O)O)[C@H](c1cc(F)c(C=O)o1)[C@@H](O)Cl

conformer	shape	energy above the lowest (kcal/mol)
1	H18-N1-C2-C3 -151°; N1-C2-C3-O4 -163°; C2-C3-O5-H21 -5°; N1-C2-C6-C7 -43°; C2-C6-C7-C8 -82°; hydrogen bond O5-H···N1 1.90 Å	0.00
2	H18-N1-C2-C3 52°; N1-C2-C3-O4 -91°; C2-C3-O5-H21 -176°; N1-C2-C6-C7 -57°; C2-C6-C7-C8 117°	0.08
3	H18-N1-C2-C3 48°; N1-C2-C3-O4 -5°; C2-C3-O5-H21 180°; N1-C2-C6-C7 70°; C2-C6-C7-C8 110°	0.49
4	H18-N1-C2-C3 -140°; N1-C2-C3-O4 -180°; C2-C3-O5-H21 178°; N1-C2-C6-C7 -178°; C2-C6-C7-C8 -121°; hydrogen bond O16-H···N1 1.87 Å	1.04
5	H18-N1-C2-C3 -155°; N1-C2-C3-O4 -164°; C2-C3-O5-H21 -4°; N1-C2-C6-C7 41°; C2-C6-C7-C8 -126°; hydrogen bond O5-H···N1 1.91 Å	1.53

N[C@H](C(=O)O)[C@@H](c1cc(F)c(C=O)o1)[C@@H](O)Cl

conformer	shape	energy above the lowest (kcal/mol)
1	H18-N1-C2-C3 96°; N1-C2-C3-O4 -172°; C2-C3-O5-H21 -2°; N1-C2-C6-C7 72°; C2-C6-C7-C8 112°; hydrogen bond O5-H···N1 1.86 Å; hydrogen bond O16-H···O4 1.70 Å	0.00
2	H18-N1-C2-C3 -89°; N1-C2-C3-O4 -165°; C2-C3-O5-H21 178°; N1-C2-C6-C7 -89°; C2-C6-C7-C8 122°; hydrogen bond O16-H···N1 1.90 Å	3.93
3	H18-N1-C2-C3 -74°; N1-C2-C3-O4 -12°; C2-C3-O5-H21 175°; N1-C2-C6-C7 71°; C2-C6-C7-C8 -98°	4.39
4	H18-N1-C2-C3 70°; N1-C2-C3-O4 -3°; C2-C3-O5-H21 -179°; N1-C2-C6-C7 -56°; C2-C6-C7-C8 10°	5.93
5	H18-N1-C2-C3 60°; N1-C2-C3-O4 -34°; C2-C3-O5-H21 177°; N1-C2-C6-C7 -170°; C2-C6-C7-C8 -124°; hydrogen bond O16-H···N1 1.95 Å	6.07